## Computed conformers (gas phase, atoms numbered as in the SMILES, hydrogens last, ±0.4 kJ/mol)

### CP(C)C[P@@](C)[C@@H]1C[C@@H]2O[C@@]23CCC[C@H]13

conformer,shape,relative energy (kJ/mol)
1,C1-P2-C4-P5 -74°; P2-C4-P5-C6 177°; C4-P5-C7-C8 -68°,0.00
2,C1-P2-C4-P5 74°; P2-C4-P5-C6 79°; C4-P5-C7-C8 -162°,0.33
3,C1-P2-C4-P5 77°; P2-C4-P5-C6 75°; C4-P5-C7-C8 -64°,2.12
4,C1-P2-C4-P5 58°; P2-C4-P5-C6 99°; C4-P5-C7-C8 -163°,4.38
5,C1-P2-C4-P5 162°; P2-C4-P5-C6 -55°; C4-P5-C7-C8 -164°,4.97

### CP(C)C[P@@](C)CS(=O)(=O)c1nccs1

conformer,shape,relative energy (kJ/mol)
1,C1-P2-C4-P5 179°; P2-C4-P5-C6 83°; C4-P5-C7-S8 87°; P5-C7-S8-O9 -49°; C7-S8-C11-N12 55°,0.00
2,C1-P2-C4-P5 -72°; P2-C4-P5-C6 -174°; C4-P5-C7-S8 171°; P5-C7-S8-O9 48°; C7-S8-C11-N12 -55°,1.02
3,C1-P2-C4-P5 -55°; P2-C4-P5-C6 165°; C4-P5-C7-S8 174°; P5-C7-S8-O9 50°; C7-S8-C11-N12 -56°,4.56
4,C1-P2-C4-P5 -174°; P2-C4-P5-C6 -173°; C4-P5-C7-S8 172°; P5-C7-S8-O9 -75°; C7-S8-C11-N12 -56°,6.25
5,C1-P2-C4-P5 161°; P2-C4-P5-C6 72°; C4-P5-C7-S8 85°; P5-C7-S8-O9 -47°; C7-S8-C11-N12 54°,7.05

### CP(C)C[P@@](C)N(O)c1nnnn1Cc1cnc(O)nc1/C=N\O

conformer,shape,relative energy (kJ/mol)
1,C1-P2-C4-P5 -167°; P2-C4-P5-C6 -175°; C4-P5-N7-O8 -49°; P5-N7-O8-H36 158°; P5-N7-C9-N10 -155°; hydrogen bond O8-H···N10 1.93 Å,0.00
2,C1-P2-C4-P5 -158°; P2-C4-P5-C6 -59°; C4-P5-N7-O8 -68°; P5-N7-O8-H36 63°; P5-N7-C9-N10 -16°,3.21
3,C1-P2-C4-P5 179°; P2-C4-P5-C6 80°; C4-P5-N7-O8 -47°; P5-N7-O8-H36 85°; P5-N7-C9-N10 -87°; hydrogen bond O24-H···O8 2.07 Å,6.66
4,C1-P2-C4-P5 79°; P2-C4-P5-C6 -94°; C4-P5-N7-O8 79°; P5-N7-O8-H36 -99°; P5-N7-C9-N10 84°; hydrogen bond O24-H···N20 1.73 Å,11.69

### CP(C)C[P@@](C)c1ncon1

conformer,shape,relative energy (kJ/mol)
1,C1-P2-C4-P5 77°; P2-C4-P5-C6 79°; C4-P5-C7-N8 62°,0.00
2,C1-P2-C4-P5 79°; P2-C4-P5-C6 78°; C4-P5-C7-N8 -161°,0.55
3,C1-P2-C4-P5 -179°; P2-C4-P5-C6 -33°; C4-P5-C7-N8 61°,1.86
4,C1-P2-C4-P5 95°; P2-C4-P5-C6 -44°; C4-P5-C7-N8 52°,2.62
5,C1-P2-C4-P5 -175°; P2-C4-P5-C6 -170°; C4-P5-C7-N8 -45°,2.79

### CP(C)C[P@@](CC(N)=O)c1ccc(Nc2ccccc2)c(F)c1

conformer,shape,relative energy (kJ/mol)
1,C1-P2-C4-P5 -170°; P2-C4-P5-C6 92°; C4-P5-C6-C7 49°; P5-C6-C7-N8 96°; C6-C7-N8-H34 -19°,0.00
2,C1-P2-C4-P5 168°; P2-C4-P5-C6 -62°; C4-P5-C6-C7 170°; P5-C6-C7-N8 53°; C6-C7-N8-H34 -171°,1.57
3,C1-P2-C4-P5 -175°; P2-C4-P5-C6 -179°; C4-P5-C6-C7 -65°; P5-C6-C7-N8 -65°; C6-C7-N8-H34 171°,2.54
4,C1-P2-C4-P5 178°; P2-C4-P5-C6 75°; C4-P5-C6-C7 164°; P5-C6-C7-N8 58°; C6-C7-N8-H34 -16°,3.38
5,C1-P2-C4-P5 -59°; P2-C4-P5-C6 171°; C4-P5-C6-C7 61°; P5-C6-C7-N8 104°; C6-C7-N8-H34 -18°,3.46